# Proton affinities (calculated, gas phase, 298.15 K, ±2 kJ/mol)

## O=Cc1ncccc1CO

ion formed: atom; proton affinity (kJ/mol)
- O=Cc1[nH+]cccc1CO: N; 916.9
- OCc1cccnc1C=[OH+]: O; 858.3

## CN(C)CC=NCCO

- C[NH+](C)CC=NCCO: N; 990.9
- CN(C)CC=[NH+]CCO: N; 976.7

## FC(F)c1ncns1

- FC(F)c1[nH+]cns1: N; 830.4
- FC(F)c1nc[nH+]s1: N; 811.1

## C=CC(CC#N)OC(C)=O

- C=CC(CC#N)OC(C)=[OH+]: O; 824.4
- C=CC(CC#[NH+])OC(C)=O: N; 812.5
- C=CC(CC#N)[OH+]C(C)=O: O; 746.9

## CCCNC(=O)OCC(=O)OC

- CCCNC(=[OH+])OCC(=O)OC: O; 904.2
- CCCNC(=O)[OH+]CC(=O)OC: O; 801.2

## CC(=O)c1cc(F)n[nH]1

- CC(=O)c1cc(F)[nH+][nH]1: N; 846.8